Calculated effects of one substituent (isolated molecules, 298.15 K, from a machine-learned potential, ±0.02 eV)

Bond dissociation enthalpy

| substituent | molecule | product | bond dissociation enthalpy (eV) |
| --- | --- | --- | --- |
| bromo | N#CCC(O)CBr | N#CC[CH]CBr + [OH] | 4.095 |
| tert-butyl | CC(C)(C)CC(O)CC#N | CC(C)(C)C[CH]CC#N + [OH] | 4.145 |
| trifluoromethyl | N#CCC(O)CC(F)(F)F | N#CC[CH]CC(F)(F)F + [OH] | 4.171 |
| isopropyl | CC(C)CC(O)CC#N | CC(C)C[CH]CC#N + [OH] | 4.187 |
| methylsulfonyl | CS(=O)(=O)CC(O)CC#N | CS(=O)(=O)C[CH]CC#N + [OH] | 4.195 |
| mercapto | N#CCC(O)CS | N#CC[CH]CS + [OH] | 4.199 |
| cyclopropyl | N#CCC(O)CC1CC1 | N#CC[CH]CC1CC1 + [OH] | 4.210 |
| ethyl | CCCC(O)CC#N | CCC[CH]CC#N + [OH] | 4.211 |
| methylthio | CSCC(O)CC#N | CSC[CH]CC#N + [OH] | 4.214 |
| fluoro | N#CCC(O)CF | N#CC[CH]CF + [OH] | 4.232 |
| vinyl | C=CCC(O)CC#N | C=CC[CH]CC#N + [OH] | 4.234 |
| methylperoxy | COOCC(O)CC#N | COOC[CH]CC#N + [OH] | 4.246 |
| sulfooxy | N#CCC(O)COS(=O)(=O)O | N#CC[CH]COS(=O)(=O)O + [OH] | 4.249 |
| methoxycarbonyl | COC(=O)CC(O)CC#N | COC(=O)C[CH]CC#N + [OH] | 4.261 |
| dimethylamino | CN(C)CC(O)CC#N | CN(C)C[CH]CC#N + [OH] | 4.268 |
| ethynyl | C#CCC(O)CC#N | C#CC[CH]CC#N + [OH] | 4.272 |
| carboxy | N#CCC(O)CC(=O)O | N#CC[CH]CC(=O)O + [OH] | 4.279 |
| hydroxy | N#CCC(O)CO | N#CC[CH]CO + [OH] | 4.281 |
| dimethoxyphosphoryl | COP(=O)(CC(O)CC#N)OC | COP(=O)(C[CH]CC#N)OC + [OH] | 4.316 |
| acetamido | CC(=O)NCC(O)CC#N | CC(=O)NC[CH]CC#N + [OH] | 4.322 |

| substituent | molecule | product | bond dissociation enthalpy (eV) |
| --- | --- | --- | --- |
| formyl | CC(CCCl)OC(=O)CC=O | CC(CCCl)O[C]=O + [CH2]C=O | 3.644 |
| nitro | CC(CCCl)OC(=O)C[N+](=O)[O-] | CC(CCCl)O[C]=O + [CH2][N+](=O)[O-] | 3.800 |
| trifluoromethyl | CC(CCCl)OC(=O)CC(F)(F)F | CC(CCCl)O[C]=O + [CH2]C(F)(F)F | 3.999 |
| dihydroxyboryl | CC(CCCl)OC(=O)CB(O)O | CC(CCCl)O[C]=O + [CH2]B(O)O | 4.041 |
| H | CC(=O)OC(C)CCCl | [CH3] + CC(CCCl)O[C]=O | 4.065 |
| methoxymethyl | COCCC(=O)OC(C)CCCl | [CH2]COC + CC(CCCl)O[C]=O | 4.107 |

Deprotonation enthalpy

| substituent | molecule | product | deprotonation enthalpy (eV) |
| --- | --- | --- | --- |
| cyano | N#Cc1cccc(NC(=O)CS)c1 | N#Cc1cccc(NC(=O)[CH-]S)c1 | 15.002 |
| methylsulfonyl | CS(=O)(=O)c1cccc(NC(=O)CS)c1 | CS(=O)(=O)c1cccc(NC(=O)[CH-]S)c1 | 15.015 |
| carbamoyl | NC(=O)c1cccc(NC(=O)CS)c1 | NC(=O)c1cccc(NC(=O)[CH-]S)c1 | 15.099 |
| trifluoromethyl | O=C(CS)Nc1cccc(C(F)(F)F)c1 | O=C([CH-]S)Nc1cccc(C(F)(F)F)c1 | 15.105 |
| acetyl | CC(=O)c1cccc(NC(=O)CS)c1 | CC(=O)c1cccc(NC(=O)[CH-]S)c1 | 15.131 |
| carboxy | O=C(CS)Nc1cccc(C(=O)O)c1 | O=C([CH-]S)Nc1cccc(C(=O)O)c1 | 15.184 |
| chloro | O=C(CS)Nc1cccc(Cl)c1 | O=C([CH-]S)Nc1cccc(Cl)c1 | 15.184 |
| acetoxy | CC(=O)Oc1cccc(NC(=O)CS)c1 | CC(=O)Oc1cccc(NC(=O)[CH-]S)c1 | 15.186 |
| fluoro | O=C(CS)Nc1cccc(F)c1 | O=C([CH-]S)Nc1cccc(F)c1 | 15.216 |
| methylthio | CSc1cccc(NC(=O)CS)c1 | CSc1cccc(NC(=O)[CH-]S)c1 | 15.250 |
| hydroxy | O=C(CS)Nc1cccc(O)c1 | O=C([CH-]S)Nc1cccc(O)c1 | 15.270 |
| benzyl | O=C(CS)Nc1cccc(Cc2ccccc2)c1 | O=C([CH-]S)Nc1cccc(Cc2ccccc2)c1 | 15.304 |
| methoxy | COc1cccc(NC(=O)CS)c1 | COc1cccc(NC(=O)[CH-]S)c1 | 15.308 |
| tert-butyl | CC(C)(C)c1cccc(NC(=O)CS)c1 | CC(C)(C)c1cccc(NC(=O)[CH-]S)c1 | 15.347 |
| isopropyl | CC(C)c1cccc(NC(=O)CS)c1 | CC(C)c1cccc(NC(=O)[CH-]S)c1 | 15.353 |
| H | O=C(CS)Nc1ccccc1 | O=C([CH-]S)Nc1ccccc1 | 15.360 |
| cyclopropyl | O=C(CS)Nc1cccc(C2CC2)c1 | O=C([CH-]S)Nc1cccc(C2CC2)c1 | 15.367 |
| ethyl | CCc1cccc(NC(=O)CS)c1 | CCc1cccc(NC(=O)[CH-]S)c1 | 15.368 |
| methyl | Cc1cccc(NC(=O)CS)c1 | Cc1cccc(NC(=O)[CH-]S)c1 | 15.378 |
| amino | Nc1cccc(NC(=O)CS)c1 | Nc1cccc(NC(=O)[CH-]S)c1 | 15.390 |